Isomers (calculated, gas phase, 298.15 K, machine-learned potential, ±0.013 eV):

C4H7NO3

| isomer | relative enthalpy (eV) |
| --- | --- |
| CN(C(=O)O)[C@@H]1CO1 | 0.000 |
| NCC(=O)C(=O)CO | 0.053 |
| O=C(O)N(O)C1CC1 | 1.175 |

C11H10O2S

| isomer | relative enthalpy (eV) |
| --- | --- |
| C=C/C=C(\Oc1ccccc1)C(=O)S | 0.000 |
| C=C/C=C(/Oc1ccccc1)C(=O)S | 0.094 |